Computed electron affinities of radicals (gas phase, 298.15 K, ±0.02 eV):

radical: anion | electron affinity (eV)
- [CH2]C(=O)NC=CN=[N+]=[N-]: [CH2-]C(=O)NC=CN=[N+]=[N-] | 2.087
- CC(=O)[N]C=CN=[N+]=[N-]: CC(=O)[N-]C=CN=[N+]=[N-] | 2.515
- [C]#CC=CN=[N+]=[N-]: [C-]#CC=CN=[N+]=[N-] | 3.180
- [C]#CCC=CN=[N+]=[N-]: [C-]#CCC=CN=[N+]=[N-] | 3.220